# Computed conformers (isolated molecules, atoms numbered as in the SMILES, hydrogens last, machine-learned potential, ±0.004 eV)

## OCC[C@H]1O[C@@H]1Cl

conformer	shape	energy above the lowest (eV)
1	H8-O1-C2-C3 -59°; O1-C2-C3-C4 70°; C2-C3-C4-O5 -30°; hydrogen bond O1-H···O5 2.08 Å	0.000
2	H8-O1-C2-C3 47°; O1-C2-C3-C4 -72°; C2-C3-C4-O5 65°; hydrogen bond O1-H···O5 2.14 Å	0.010
3	H8-O1-C2-C3 -173°; O1-C2-C3-C4 64°; C2-C3-C4-O5 75°	0.016
4	H8-O1-C2-C3 -177°; O1-C2-C3-C4 64°; C2-C3-C4-O5 -159°	0.036
5	H8-O1-C2-C3 177°; O1-C2-C3-C4 179°; C2-C3-C4-O5 74°	0.050

## C=C[C@H](C#N)C[C@@H](C=C)C(=C)C

conformer	shape	energy above the lowest (eV)
1	C1-C2-C3-C4 4°; C2-C3-C6-C7 -177°; C3-C6-C7-C8 63°; C6-C7-C8-C9 -114°; C6-C7-C10-C11 -16°	0.000
2	C1-C2-C3-C4 -125°; C2-C3-C6-C7 179°; C3-C6-C7-C8 61°; C6-C7-C8-C9 -115°; C6-C7-C10-C11 -15°	0.027
3	C1-C2-C3-C4 4°; C2-C3-C6-C7 -175°; C3-C6-C7-C8 64°; C6-C7-C8-C9 -115°; C6-C7-C10-C11 120°	0.032
4	C1-C2-C3-C4 -120°; C2-C3-C6-C7 -66°; C3-C6-C7-C8 177°; C6-C7-C8-C9 -120°; C6-C7-C10-C11 122°	0.054
5	C1-C2-C3-C4 127°; C2-C3-C6-C7 -180°; C3-C6-C7-C8 61°; C6-C7-C8-C9 -115°; C6-C7-C10-C11 -15°	0.055

## N#Cc1ccc(-c2ccc(C(=O)O)[nH]2)cc1

conformer	shape	energy above the lowest (eV)
1	C5-C6-C7-C8 -157°; C9-C10-C11-O12 -179°; C10-C11-O13-H21 180°	0.000
2	C5-C6-C7-C8 156°; C9-C10-C11-O12 -1°; C10-C11-O13-H21 180°	0.058
3	C5-C6-C7-C8 156°; C9-C10-C11-O12 178°; C10-C11-O13-H21 0°	0.199

## Sc1nnns1

conformer	shape	energy above the lowest (eV)
1	H7-S1-C2-N3 1°	0.000
2	H7-S1-C2-N3 -180°	0.038